Reaction thermochemistry (calculated, gas phase, 298.15 K, ±3 kJ/mol)

reaction: type; ΔH (kJ/mol)
- FC(F)c1nnns1 + ClCl (chlorine) ⇌ FC(F)(Cl)c1nnns1 + Cl (hydrogen chloride): chlorination of a saturated carbon; -107.5
- FC(F)c1nnns1 + C (methane) ⇌ Cc1nnns1 + FCF: exchange of groups with methane; -3.5
- FC(F)c1nnon1 + C (methane) ⇌ Cc1nnon1 + FCF: exchange of groups with methane; -14.7
- FC(F)c1nnon1 + ClCl (chlorine) ⇌ FC(F)(Cl)c1nnon1 + Cl (hydrogen chloride): chlorination of a saturated carbon; -109.2
- FC(F)n1cnnc1 + ClCl (chlorine) ⇌ FC(F)n1cnnc1Cl + Cl (hydrogen chloride): chlorination of the aromatic ring; -111.0
- FC(F)n1cnnc1 + ClCl (chlorine) ⇌ FC(F)(Cl)n1cnnc1 + Cl (hydrogen chloride): chlorination of a saturated carbon; -110.6
- FC(F)n1cnnn1 + O[N+](=O)[O-] (nitric acid) ⇌ O=[N+]([O-])c1nnnn1C(F)F + O (water): nitration of the aromatic ring with nitric acid; -51.6
- FC(F)n1cnnn1 + ClCl (chlorine) ⇌ FC(F)(Cl)n1cnnn1 + Cl (hydrogen chloride): chlorination of a saturated carbon; -96.3
- FC(F)n1nccn1 + ClCl (chlorine) ⇌ FC(F)n1ncc(Cl)n1 + Cl (hydrogen chloride): chlorination of the aromatic ring; -106.2
- FC(F)n1nccn1 + O[N+](=O)[O-] (nitric acid) ⇌ O=[N+]([O-])c1cnn(C(F)F)n1 + O (water): nitration of the aromatic ring with nitric acid; -90.2
- FC1(Br)CCC1 + [H][H] (hydrogen) ⇌ CCCC(F)Br: opening of the four-membered ring with hydrogen; -129.0
- FC1(Br)CCC1 + N (ammonia) ⇌ NC1(F)CCC1 + Br (hydrogen bromide): exchange of bromine for amino; -21.3
- FC12CCCC1CCN2 + ClCl (chlorine) ⇌ FC12CCC(Cl)C1CCN2 + Cl (hydrogen chloride): chlorination of a saturated carbon; -132.1
- FC12CCCC1CCN2 + ClCl (chlorine) ⇌ FC12NCCC1CCC2Cl + Cl (hydrogen chloride): chlorination of a saturated carbon; -129.2
- FC1CC1(S)SCBr + [H][H] (hydrogen) ⇌ CC(S)(CF)SCBr: opening of the three-membered ring with hydrogen; -159.7
- FC1CC1(S)SCBr + N (ammonia) ⇌ NCSC1(S)CC1F + Br (hydrogen bromide): exchange of bromine for amino; 13.2
- FC1CCCC2OCC12 + ClCl (chlorine) ⇌ FC1CCC(Cl)C2OCC12 + Cl (hydrogen chloride): chlorination of a saturated carbon; -126.6
- FC1CCCC2OCC12 + ClCl (chlorine) ⇌ FC1C(Cl)CCC2OCC21 + Cl (hydrogen chloride): chlorination of a saturated carbon; -125.4
- FC1CCCCCC1 + ClCl (chlorine) ⇌ FC1CCCCC(Cl)C1 + Cl (hydrogen chloride): chlorination of a saturated carbon; -129.9
- FC1CCCCCC1 + ClCl (chlorine) ⇌ FC1CCCC(Cl)CC1 + Cl (hydrogen chloride): chlorination of a saturated carbon; -135.8